Computed geometry (isolated molecules, Å, at the energy minimum)

52
C18H28N4O2
H 2.972 1.804 -3.128
H 0.728 1.336 -2.426
H 1.423 1.520 -4.695
C 0.962 0.451 -1.816
C 3.064 -0.226 -3.096
H 3.438 -0.979 -3.791
H 0.685 1.733 0.660
H -0.807 -0.879 -1.854
C 3.283 0.575 -0.752
C -1.888 -0.765 1.562
H -2.467 -1.887 -0.928
N 3.184 1.058 -3.783
C -2.965 -0.936 -0.749
C -1.717 -0.515 3.960
H -0.778 -1.002 4.222
H -2.495 -2.552 3.949
O -2.523 1.300 2.683
C -2.827 -1.552 3.676
H -0.890 -2.421 0.571
C 3.956 -0.184 -1.855
C -0.735 -1.759 1.424
C -0.365 -0.047 -1.297
N -0.929 0.476 -0.290
H 4.168 -1.208 -1.536
H 1.032 -0.743 -3.619
H -0.554 0.692 2.536
C -1.552 0.258 2.663
C -2.192 -0.057 0.217
C 2.773 1.725 1.119
H -4.002 -0.845 1.990
H -3.723 -1.345 4.257
H -3.292 -2.437 1.715
C 1.625 -0.600 -2.714
H 0.221 -1.253 1.290
N 2.324 1.114 -4.923
H -3.093 -0.415 -1.696
H 4.910 0.272 -2.122
H -0.667 -2.387 2.312
N 1.632 1.540 0.385
H 4.847 1.138 0.754
H 1.649 -1.556 -2.183
O -3.054 1.056 0.438
H -3.352 2.712 1.520
C -2.605 1.929 1.440
H -1.630 2.346 1.166
H -3.947 -1.134 -0.331
H 2.750 2.248 2.058
C -3.120 -1.459 2.165
H 2.766 1.715 -5.603
H -1.970 0.172 4.764
C 3.818 1.146 0.438
C 1.931 0.829 -0.745
SMILES: C[C@@]1(/N=C/[C@@H]2C[C@@H](NN)Cc3cc[nH]c32)OCO[C@H]2CCC[C@]21C